**Computed conformers (gas phase, atoms numbered as in the SMILES, hydrogens last, ±0.1 kcal/mol)**

**CCC[C@@H](CCO)C(=O)OC**

| conformer | shape | relative energy (kcal/mol) |
| --- | --- | --- |
| 1 | C1-C2-C3-C4 177°; C2-C3-C4-C5 63°; C3-C4-C5-C6 172°; C4-C5-C6-O7 57°; C5-C6-O7-H24 -75° | 0.00 |
| 2 | C1-C2-C3-C4 56°; C2-C3-C4-C5 60°; C3-C4-C5-C6 -174°; C4-C5-C6-O7 62°; C5-C6-O7-H24 -178° | 0.65 |
| 3 | C1-C2-C3-C4 73°; C2-C3-C4-C5 170°; C3-C4-C5-C6 -176°; C4-C5-C6-O7 -60°; C5-C6-O7-H24 -49° | 0.75 |
| 4 | C1-C2-C3-C4 -178°; C2-C3-C4-C5 179°; C3-C4-C5-C6 -176°; C4-C5-C6-O7 -71°; C5-C6-O7-H24 155° | 0.88 |
| 5 | C1-C2-C3-C4 180°; C2-C3-C4-C5 170°; C3-C4-C5-C6 52°; C4-C5-C6-O7 68°; C5-C6-O7-H24 -64° | 1.31 |

**CCC[C@@H](N)CCSC**

| conformer | shape | relative energy (kcal/mol) |
| --- | --- | --- |
| 1 | C1-C2-C3-C4 176°; C2-C3-C4-N5 62°; C3-C4-N5-H18 -177°; C3-C4-C6-C7 160°; C4-C6-C7-S8 64° | 0.00 |
| 2 | C1-C2-C3-C4 -56°; C2-C3-C4-N5 177°; C3-C4-N5-H18 51°; C3-C4-C6-C7 168°; C4-C6-C7-S8 -68° | 0.07 |
| 3 | C1-C2-C3-C4 180°; C2-C3-C4-N5 62°; C3-C4-N5-H18 56°; C3-C4-C6-C7 172°; C4-C6-C7-S8 177° | 0.22 |
| 4 | C1-C2-C3-C4 -172°; C2-C3-C4-N5 172°; C3-C4-N5-H18 -58°; C3-C4-C6-C7 173°; C4-C6-C7-S8 178° | 0.55 |
| 5 | C1-C2-C3-C4 175°; C2-C3-C4-N5 64°; C3-C4-N5-H18 -59°; C3-C4-C6-C7 177°; C4-C6-C7-S8 -173° | 0.65 |

**CCC[C@@H](S)CN(C)C**

| conformer | shape | relative energy (kcal/mol) |
| --- | --- | --- |
| 1 | C1-C2-C3-C4 177°; C2-C3-C4-S5 -66°; C3-C4-S5-H18 163°; C3-C4-C6-N7 176°; C4-C6-N7-C8 168° | 0.00 |
| 2 | C1-C2-C3-C4 178°; C2-C3-C4-S5 64°; C3-C4-S5-H18 62°; C3-C4-C6-N7 55°; C4-C6-N7-C8 68° | 0.12 |
| 3 | C1-C2-C3-C4 178°; C2-C3-C4-S5 -70°; C3-C4-S5-H18 70°; C3-C4-C6-N7 51°; C4-C6-N7-C8 68° | 0.18 |
| 4 | C1-C2-C3-C4 61°; C2-C3-C4-S5 59°; C3-C4-S5-H18 58°; C3-C4-C6-N7 56°; C4-C6-N7-C8 68° | 0.28 |
| 5 | C1-C2-C3-C4 99°; C2-C3-C4-S5 175°; C3-C4-S5-H18 158°; C3-C4-C6-N7 -176°; C4-C6-N7-C8 170° | 1.70 |

**CCCC[C@@H](CN)NC(C)=O**

| conformer | shape | relative energy (kcal/mol) |
| --- | --- | --- |
| 1 | C1-C2-C3-C4 -58°; C2-C3-C4-C5 -62°; C3-C4-C5-C6 176°; C4-C5-C6-N7 67°; C5-C6-N7-H24 164° | 0.00 |
| 2 | C1-C2-C3-C4 -65°; C2-C3-C4-C5 176°; C3-C4-C5-C6 64°; C4-C5-C6-N7 66°; C5-C6-N7-H24 -75° | 0.51 |
| 3 | C1-C2-C3-C4 -180°; C2-C3-C4-C5 177°; C3-C4-C5-C6 72°; C4-C5-C6-N7 173°; C5-C6-N7-H24 -175° | 1.02 |
| 4 | C1-C2-C3-C4 65°; C2-C3-C4-C5 172°; C3-C4-C5-C6 70°; C4-C5-C6-N7 172°; C5-C6-N7-H24 -175° | 1.53 |
| 5 | C1-C2-C3-C4 64°; C2-C3-C4-C5 176°; C3-C4-C5-C6 171°; C4-C5-C6-N7 -180°; C5-C6-N7-H24 -62° | 1.67 |

**CN(C)[C@@H](CN)CCC=O**

| conformer | shape | relative energy (kcal/mol) |
| --- | --- | --- |
| 1 | C1-N2-C4-C5 -76°; N2-C4-C5-N6 -57°; C4-C5-N6-H20 45°; N2-C4-C7-C8 156°; C4-C7-C8-C9 -73° | 0.00 |
| 2 | C1-N2-C4-C5 -53°; N2-C4-C5-N6 -169°; C4-C5-N6-H20 180°; N2-C4-C7-C8 52°; C4-C7-C8-C9 67° | 0.44 |
| 3 | C1-N2-C4-C5 -76°; N2-C4-C5-N6 -56°; C4-C5-N6-H20 42°; N2-C4-C7-C8 159°; C4-C7-C8-C9 -66° | 0.99 |
| 4 | C1-N2-C4-C5 71°; N2-C4-C5-N6 80°; C4-C5-N6-H20 -169°; N2-C4-C7-C8 56°; C4-C7-C8-C9 72° | 1.31 |
| 5 | C1-N2-C4-C5 -173°; N2-C4-C5-N6 59°; C4-C5-N6-H20 71°; N2-C4-C7-C8 -176°; C4-C7-C8-C9 -169° | 1.57 |

**CN(C)[C@@H](CS)CCS(C)(=O)=O**

| conformer | shape | relative energy (kcal/mol) |
| --- | --- | --- |
| 1 | C1-N2-C4-C5 -177°; N2-C4-C5-S6 63°; C4-C5-S6-H22 -41°; N2-C4-C7-C8 -171°; C4-C7-C8-S9 -169° | 0.00 |
| 2 | C1-N2-C4-C5 80°; N2-C4-C5-S6 -162°; C4-C5-S6-H22 -71°; N2-C4-C7-C8 52°; C4-C7-C8-S9 73° | 0.52 |
| 3 | C1-N2-C4-C5 158°; N2-C4-C5-S6 -59°; C4-C5-S6-H22 43°; N2-C4-C7-C8 163°; C4-C7-C8-S9 -171° | 0.53 |
| 4 | C1-N2-C4-C5 -57°; N2-C4-C5-S6 -164°; C4-C5-S6-H22 179°; N2-C4-C7-C8 54°; C4-C7-C8-S9 -164° | 0.60 |
| 5 | C1-N2-C4-C5 158°; N2-C4-C5-S6 -60°; C4-C5-S6-H22 44°; N2-C4-C7-C8 161°; C4-C7-C8-S9 177° | 0.69 |